Proton affinities (calculated, gas phase, 298.15 K, ±0.02 eV):

CC(=O)CC(=O)c1cccc(F)c1:

{"ion_formed": "CC(=O)CC(=[OH+])c1cccc(F)c1", "atom": "O", "proton_affinity_ev": 9.153}

CS(=O)(=O)c1ccc2nc(C(=O)O)[nH]c2c1:

{"ion_formed": "CS(=O)(=O)c1ccc2[nH+]c(C(=O)O)[nH]c2c1", "atom": "N", "proton_affinity_ev": 9.318}
{"ion_formed": "CS(=O)(=[OH+])c1ccc2nc(C(=O)O)[nH]c2c1", "atom": "O", "proton_affinity_ev": 8.523}
{"ion_formed": "CS(=O)(=O)c1ccc2nc(C(O)=[OH+])[nH]c2c1", "atom": "O", "proton_affinity_ev": 8.369}
{"ion_formed": "CS(=O)(=O)c1ccc2nc(C(=O)[OH2+])[nH]c2c1", "atom": "O", "proton_affinity_ev": 7.553}

C=Cc1cccc(S(=O)(=O)NCCN)c1:

{"ion_formed": "C=Cc1cccc(S(=O)(=O)NCC[NH3+])c1", "atom": "N", "proton_affinity_ev": 9.853}

CC(=O)c1ncccc1C(C)C:

{"ion_formed": "CC(=O)c1[nH+]cccc1C(C)C", "atom": "N", "proton_affinity_ev": 9.776}
{"ion_formed": "CC(=[OH+])c1ncccc1C(C)C", "atom": "O", "proton_affinity_ev": 9.225}

C=CC(CCN)=NC:

{"ion_formed": "C=CC(CCN)=[NH+]C", "atom": "N", "proton_affinity_ev": 10.376}
{"ion_formed": "C=CC(CC[NH3+])=NC", "atom": "N", "proton_affinity_ev": 10.232}

CC(=O)NC1CCCC1C#N:

{"ion_formed": "CC(=[OH+])NC1CCCC1C#N", "atom": "O", "proton_affinity_ev": 9.226}
{"ion_formed": "CC(=O)NC1CCCC1C#[NH+]", "atom": "N", "proton_affinity_ev": 8.784}

NC(=O)c1ccc2c(c1)CCO2:

{"ion_formed": "NC(=[OH+])c1ccc2c(c1)CCO2", "atom": "O", "proton_affinity_ev": 9.474}
{"ion_formed": "NC(=O)c1ccc2c(c1)CC[OH+]2", "atom": "O", "proton_affinity_ev": 8.040}

CCN1CNCCC(OC(=O)c2cnnnc2N(C)C)C1:

{"ion_formed": "CC[NH+]1CNCCC(OC(=O)c2cnnnc2N(C)C)C1", "atom": "N", "proton_affinity_ev": 10.069}
{"ion_formed": "CCN1CNCCC(OC(=O)c2c[nH+]nnc2N(C)C)C1", "atom": "N", "proton_affinity_ev": 9.996}
{"ion_formed": "CCN1CNCCC(OC(=O)c2cnnnc2[NH+](C)C)C1", "atom": "N", "proton_affinity_ev": 9.900}
{"ion_formed": "CCN1CNCCC(OC(=O)c2cn[nH+]nc2N(C)C)C1", "atom": "N", "proton_affinity_ev": 9.826}
{"ion_formed": "CCN1C[NH2+]CCC(OC(=O)c2cnnnc2N(C)C)C1", "atom": "N", "proton_affinity_ev": 9.803}
{"ion_formed": "CCN1CNCCC(OC(=O)c2cnn[nH+]c2N(C)C)C1", "atom": "N", "proton_affinity_ev": 9.669}

O=C(c1ccccc1)C1CCCCCN1:

{"ion_formed": "O=C(c1ccccc1)C1CCCCC[NH2+]1", "atom": "N", "proton_affinity_ev": 10.204}

COC[SiH2]Cc1ccc(C)cc1:

{"ion_formed": "C[OH+]C[SiH2]Cc1ccc(C)cc1", "atom": "O", "proton_affinity_ev": 9.024}

C[Si](C)(C)C(O)CO:

{"ion_formed": "C[Si](C)(C)C([OH2+])CO", "atom": "O", "proton_affinity_ev": 8.712}
{"ion_formed": "C[Si](C)(C)C(O)C[OH2+]", "atom": "O", "proton_affinity_ev": 8.631}